# Bond dissociation enthalpies of CC(=O)Oc1c[nH]c2cc(CN)ccc12, calculated (isolated molecules, 298.15 K, some bonds left out, ±3 kJ/mol)

bond: radicals formed | bond dissociation enthalpy (kJ/mol)
C-C: [CH3] + NCc1ccc2c(O[C]=O)c[nH]c2c1 | 397.4
C-O: C[C]=O + NCc1ccc2c([O])c[nH]c2c1 | 278.4
C-O: CC([O])=O + NCc1ccc2[c]c[nH]c2c1 | 438.4
C-C: CC(=O)Oc1c[nH]c2c[c]ccc12 + [CH2]N | 399.6
C-N: [CH2]c1ccc2c(OC(C)=O)c[nH]c2c1 + [NH2] | 303.3
C-H: [CH2]C(=O)Oc1c[nH]c2cc(CN)ccc12 + [H] | 409.7
N-H: CC(=O)OC1=C[N]c2cc(CN)ccc21 + [H] | 370.0
C-H: CC(=O)Oc1c[nH]c2[c]c(CN)ccc12 + [H] | 475.5
C-H: CC(=O)Oc1c[nH]c2cc([CH]N)ccc12 + [H] | 335.1
N-H: CC(=O)Oc1c[nH]c2cc(C[NH])ccc12 + [H] | 416.9
C-H: CC(=O)Oc1c[nH]c2cc(CN)[c]cc12 + [H] | 472.7
C-H: CC(=O)Oc1c[nH]c2cc(CN)c[c]c12 + [H] | 475.5